## Tautomers, computed (gas phase, 298.15 K, ±2 kJ/mol)

| tautomer A | tautomer B | ΔH (A to B) (kJ/mol) | ΔG (A to B) (kJ/mol) | B at equilibrium (%) |
| --- | --- | --- | --- | --- |
| O=C(OC[N+](=O)[O-])C(O)O | [O-][N+](O)=COC(O)=C(O)O | 153 | 152 | <1 |
| O=C(OC[N+](=O)[O-])C(O)O | O=C(OC=[N+]([O-])O)C(O)O | 67 | 64 | <1 |
| O=C(OC[N+](=O)[O-])C(O)O | O=C(O)C(O)OC[N+](=O)[O-] | -20 | -16 | >99 |
| O=C(OC[N+](=O)[O-])C(O)O | O=[N+]([O-])COC(O)=C(O)O | 96 | 97 | <1 |
| CC(=O)OCC(C)C[N+](=O)[O-] | C=C(O)OCC(C)C=[N+]([O-])O | 160 | 159 | <1 |
| CC(=O)OCC(C)C[N+](=O)[O-] | CC(=O)OCC(C)C=[N+]([O-])O | 53 | 53 | <1 |
| CC(=O)OCC(C)C[N+](=O)[O-] | C=C(O)OCC(C)C[N+](=O)[O-] | 111 | 112 | <1 |
| COC(=O)c1ccc2c(S(C)(=O)=O)c[nH]c2c1 | COC(=O)C1C=CC2=C(S(C)(=O)=O)C=NC2=C1 | 159 | 158 | <1 |
| COC(=O)c1ccc2c(S(C)(=O)=O)c[nH]c2c1 | COC(O)=c1ccc2c(c1)N=CC=2S(C)(=O)=O | 176 | 175 | <1 |
| C=CS(=O)(=O)CCC(=O)O | C=CS(=O)(=O)CC=C(O)O | 75 | 80 | <1 |